Calculated positions (Å), relaxed positions (Å), forces (eV/Å, ±0.009) and work on the way back, half of force times distance (eV), a distorted molecule. Atoms in the order of the SMILES, hydrogens last

C=C[C@@H](S/C=C/C1CCC1)[S@](C)=O:

atom x y z x0 y0 z0 Fx Fy Fz work
C1 3.163 -2.035 2.878 3.095 -2.113 2.838 -2.611 -5.062 1.507 0.256
C2 1.830 -2.048 2.591 1.790 -2.042 2.576 0.763 0.793 -0.458 -0.009
C3 1.215 -0.781 1.965 1.140 -0.835 1.985 -3.072 -3.351 3.670 0.242
S4 -0.176 -1.185 0.943 -0.229 -1.321 0.915 -0.435 -2.587 0.912 0.175
C5 -0.433 0.122 -0.042 -0.400 0.107 -0.098 0.541 0.188 -5.286 0.156
C6 -0.512 -0.013 -1.442 -0.570 -0.008 -1.418 -1.742 2.259 2.525 0.086
C7 -1.004 1.123 -2.347 -0.849 1.137 -2.322 6.917 2.719 4.242 0.608
C8 -2.035 1.064 -3.278 -2.099 1.074 -3.239 -5.046 -3.230 -2.110 0.104
C9 -1.303 1.785 -4.367 -1.270 1.756 -4.346 1.568 -0.249 -1.626 0.012
C10 0.004 1.334 -3.642 0.002 1.284 -3.610 -1.896 -2.851 0.521 0.082
S11 0.655 0.344 3.366 0.652 0.326 3.344 2.793 -2.136 0.987 0.004
C12 -0.414 -0.770 4.132 -0.487 -0.760 4.203 -3.513 -1.852 0.819 0.148
O13 -0.232 1.276 2.784 -0.181 1.391 2.737 -2.382 3.376 -1.886 0.178
H14 3.783 -1.296 2.588 3.763 -1.296 2.603 1.815 2.473 -0.720 -0.024
H15 3.642 -2.983 3.373 3.525 -2.995 3.292 -0.926 2.003 -0.983 0.082
H16 1.133 -2.905 2.783 1.140 -2.873 2.820 0.915 0.950 -0.021 0.018
H17 1.807 -0.242 1.403 1.853 -0.247 1.408 3.542 2.692 -2.476 0.069
H18 -0.381 1.099 0.288 -0.443 1.056 0.422 -0.402 1.763 1.188 0.054
H19 -0.414 -0.942 -1.911 -0.521 -0.992 -1.876 0.147 -1.477 -0.531 0.020
H20 -0.974 2.186 -1.693 -0.846 2.072 -1.760 -0.149 -2.683 -1.643 0.198
H21 -2.964 1.479 -3.003 -3.005 1.562 -2.886 -1.238 0.641 0.496 0.081
H22 -2.329 -0.075 -3.380 -2.326 0.039 -3.498 0.781 1.945 -0.804 0.159
H23 -1.374 1.446 -5.444 -1.419 1.425 -5.371 -0.253 0.623 1.239 0.044
H24 -1.376 2.892 -4.257 -1.371 2.839 -4.304 -0.273 -0.858 -0.268 0.028
H25 0.431 0.325 -3.985 0.323 0.305 -3.967 -0.975 1.268 0.394 0.044
H26 0.803 1.962 -3.542 0.861 1.950 -3.571 1.897 1.891 0.275 0.040
H27 0.080 -1.560 4.697 0.054 -1.596 4.640 0.216 -0.282 -0.487 0.016
H28 -1.272 -1.181 3.377 -1.247 -1.092 3.497 2.319 0.890 1.561 0.162
H29 -0.999 -0.264 4.953 -0.933 -0.154 4.987 0.702 0.142 -1.037 0.013

Sum of the work: 3.047 eV. Energy above the relaxed shape: 3.068 eV